Conformers of CO[C@](O)(CC=O)c1ccccc1 (calculated, gas phase, atoms numbered as in the SMILES, hydrogens last, machine-learned potential, ±0.4 kJ/mol)

conformer: shape | ΔE (kJ/mol)
1: C1-O2-C3-O4 -57°; O2-C3-O4-H17 -67°; O2-C3-C5-C6 64°; C3-C5-C6-O7 28°; O2-C3-C8-C9 -141°; hydrogen bond O4-H···O7 1.92 Å | 0.0
2: C1-O2-C3-O4 -60°; O2-C3-O4-H17 -66°; O2-C3-C5-C6 175°; C3-C5-C6-O7 -119°; O2-C3-C8-C9 -136° | 11.0
3: C1-O2-C3-O4 -59°; O2-C3-O4-H17 -63°; O2-C3-C5-C6 -57°; C3-C5-C6-O7 -128°; O2-C3-C8-C9 -145° | 14.6
4: C1-O2-C3-O4 63°; O2-C3-O4-H17 63°; O2-C3-C5-C6 -174°; C3-C5-C6-O7 134°; O2-C3-C8-C9 -146° | 16.5